Computed bonds broken and formed (isolated molecules, 298.15 K, bond dissociation enthalpies in kcal/mol, from a machine-learned potential, ±0.6 kcal/mol)

N#Cc1cc2ccc(F)cc2o1 + Br → N#Cc1cc2ccc(Br)cc2o1 + F; broken C-F in N#Cc1cc2ccc(F)cc2o1 126.0, Br-H in Br 87.2; formed C-Br in N#Cc1cc2ccc(Br)cc2o1 81.6, F-H in F 136.3; ΔH 213.2 - 217.9 = -4.7 kcal/mol

OCCSc1ncns1 + C → CCO + CSc1ncns1; broken C-C in OCCSc1ncns1 82.6, C-H in C 104.7; formed C-C in CCO 87.0, C-H in CSc1ncns1 96.0; ΔH 187.3 - 183.0 = 4.3 kcal/mol

COC(=O)c1cccc2cc(CN)[nH]c12 + S → NS + COC(=O)c1cccc2cc(C)[nH]c12; broken N-C in COC(=O)c1cccc2cc(CN)[nH]c12 71.1, S-H in S 90.9; formed N-S in NS 66.6, C-H in COC(=O)c1cccc2cc(C)[nH]c12 87.1; ΔH 162.0 - 153.7 = 8.3 kcal/mol